Bond dissociation enthalpies (calculated, gas phase, 298.15 K, ±0.02 eV)

**C=CCCC(C)F**

bond,radicals formed,bond dissociation enthalpy (eV)
C-C,[CH2]C=C + [CH2]C(C)F,3.307
C-H,C=C[CH]CC(C)F + [H],3.715
C-C,[CH2]CC=C + C[CH]F,3.974
C-C,C=CCC[CH]F + [CH3],4.017
C-H,C=CCC[C](C)F + [H],4.273
C-H,C=CC[CH]C(C)F + [H],4.358
C-C,[CH]=C + [CH2]CC(C)F,4.360
C-H,[CH2]C(F)CCC=C + [H],4.472
C-H,C=[C]CCC(C)F + [H],4.666
C-H,[CH]=CCCC(C)F + [H],4.827
C-F,C=CCC[CH]C + [F],5.006

**CN(C)c1nc(C(F)(F)F)cs1**

bond,radicals formed,bond dissociation enthalpy (eV)
C-N,[CH3] + C[N]c1nc(C(F)(F)F)cs1,3.136
C-H,[CH2]N(C)c1nc(C(F)(F)F)cs1 + [H],3.966
C-N,C[N]C + FC(F)(F)c1cs[c]n1,4.419
C-C,CN(C)c1n[c]cs1 + F[C](F)F,4.842
C-H,CN(C)c1nc(C(F)(F)F)[c]s1 + [H],5.202
C-F,CN(C)c1nc([C](F)F)cs1 + [F],5.210

**O=C1CC(C2CC2)CN1**

bond,radicals formed,bond dissociation enthalpy (eV)
C-H,O=C1CC(C2CC2)[CH]N1 + [H],4.040
C-H,O=C1C[C](C2CC2)CN1 + [H],4.110
C-H,O=C1[CH]C(C2CC2)CN1 + [H],4.159
C-C,O=C1C[CH]CN1 + [CH]1CC1,4.207
C-H,O=C1CC([C]2CC2)CN1 + [H],4.626
N-H,O=C1CC(C2CC2)C[N]1 + [H],4.685
C-H,O=C1CC(C2[CH]C2)CN1 + [H],4.728

**COCNC(=O)CCc1ccccc1**

bond,radicals formed,bond dissociation enthalpy (eV)
C-C,[CH2]C(=O)NCOC + [CH2]c1ccccc1,3.258
C-O,C[O] + [CH2]NC(=O)CCc1ccccc1,3.583
C-O,[CH3] + [O]CNC(=O)CCc1ccccc1,3.663
C-H,COCNC(=O)C[CH]c1ccccc1 + [H],3.810
C-C,COCN[C]=O + [CH2]Cc1ccccc1,3.867
C-H,CO[CH]NC(=O)CCc1ccccc1 + [H],4.111
C-H,COCNC(=O)[CH]Cc1ccccc1 + [H],4.141
C-H,[CH2]OCNC(=O)CCc1ccccc1 + [H],4.195
C-N,[CH2]OC + [NH]C(=O)CCc1ccccc1,4.196
C-N,COC[NH] + O=[C]CCc1ccccc1,4.243
C-C,[CH2]CC(=O)NCOC + [c]1ccccc1,4.510
N-H,COC[N]C(=O)CCc1ccccc1 + [H],4.690
C-H,COCNC(=O)CCc1c[c]ccc1 + [H],4.845
C-H,COCNC(=O)CCc1[c]cccc1 + [H],4.869
C-H,COCNC(=O)CCc1cc[c]cc1 + [H],4.894

**CC(=O)c1c(Cl)cccc1-c1ccccc1**

bond,radicals formed,bond dissociation enthalpy (eV)
C-C,[CH3] + O=[C]c1c(Cl)cccc1-c1ccccc1,3.656
C-C,C[C]=O + Clc1[c]c(-c2ccccc2)ccc1,4.086
C-Cl,CC(=O)c1[c]cccc1-c1ccccc1 + [Cl],4.167
C-H,[CH2]C(=O)c1c(Cl)cccc1-c1ccccc1 + [H],4.168
C-H,CC(=O)c1c(Cl)cccc1-c1c[c]ccc1 + [H],4.886
C-H,CC(=O)c1c(Cl)cccc1-c1[c]cccc1 + [H],4.896
C-H,CC(=O)c1c(Cl)cccc1-c1cc[c]cc1 + [H],4.899
C-H,CC(=O)c1c(Cl)c[c]cc1-c1ccccc1 + [H],4.901
C-H,CC(=O)c1c(-c2ccccc2)[c]ccc1Cl + [H],4.923
C-H,CC(=O)c1c(Cl)[c]ccc1-c1ccccc1 + [H],4.968
C-C,CC(=O)c1[c]cccc1Cl + [c]1ccccc1,5.084

**O=C1NCC1C1CCC1**

bond,radicals formed,bond dissociation enthalpy (eV)
C-C,O=C1[CH]CN1 + [CH]1CCC1,4.005
C-H,O=C1NC[C]1C1CCC1 + [H],4.207
C-H,O=C1NCC1[C]1CCC1 + [H],4.236
C-H,O=C1N[CH]C1C1CCC1 + [H],4.259
C-H,O=C1NCC1C1C[CH]C1 + [H],4.349
C-H,O=C1NCC1C1[CH]CC1 + [H],4.352
N-H,O=C1[N]CC1C1CCC1 + [H],4.695

**CON1CC([N+](=O)[O-])CC1=O**

bond,radicals formed,bond dissociation enthalpy (eV)
C-N,CON1C[CH]CC1=O + O=[N+][O-],2.536
C-O,[CH3] + [O]N1CC([N+](=O)[O-])CC1=O,2.565
N-O,C[O] + O=C1CC([N+](=O)[O-])C[N]1,2.595
C-H,CON1[CH]C([N+](=O)[O-])CC1=O + [H],3.990
C-H,CON1C[C]([N+](=O)[O-])CC1=O + [H],4.100
C-H,CON1CC([N+](=O)[O-])[CH]C1=O + [H],4.194
C-H,[CH2]ON1CC([N+](=O)[O-])CC1=O + [H],4.332